# Calculated reaction enthalpies from bond strengths (isolated molecules, 298.15 K, bond dissociation enthalpies in kcal/mol, from a machine-learned potential, ±0.5 kcal/mol)

COC(=O)C(C)(C)CC(C)(C)C + [H][H] -> COC(=O)C(C)CC(C)(C)C + C; broken C-C in COC(=O)C(C)(C)CC(C)(C)C 76.4, H-H in [H][H] 104.1; formed C-H in COC(=O)C(C)CC(C)(C)C 89.7, C-H in C 104.7; ΔH 180.5 - 194.4 = -13.9 kcal/mol

CCn1cnnc1 + [H][H] -> C + Cn1cnnc1; broken C-C in CCn1cnnc1 85.6, H-H in [H][H] 104.1; formed C-H in C 104.7, C-H in Cn1cnnc1 95.5; ΔH 189.7 - 200.2 = -10.5 kcal/mol

NCCCC(N)=O + BrBr -> NC(=O)CBr + NCCBr; broken C-C in NCCCC(N)=O 88.3, Br-Br in BrBr 46.0; formed C-Br in NC(=O)CBr 66.2, C-Br in NCCBr 72.3; ΔH 134.3 - 138.5 = -4.2 kcal/mol

NC(Cc1ccccc1)C(=O)NCC1CC1 + O -> NC(Cc1ccccc1)C(=O)O + NCC1CC1; broken C-N in NC(Cc1ccccc1)C(=O)NCC1CC1 99.7, O-H in O 118.6; formed C-O in NC(Cc1ccccc1)C(=O)O 109.0, N-H in NCC1CC1 99.7; ΔH 218.3 - 208.7 = 9.6 kcal/mol

C=Cc1coc(S)n1 + O -> Oc1coc(S)n1 + C=C; broken C-C in C=Cc1coc(S)n1 124.7, O-H in O 118.6; formed C-O in Oc1coc(S)n1 117.8, C-H in C=C 110.5; ΔH 243.3 - 228.3 = 15.0 kcal/mol

CP(C)C1CCCCS1 + O -> CP(C)C1SCCCC1O + [H][H]; broken C-H in CP(C)C1CCCCS1 97.1, O-H in O 118.6; formed C-O in CP(C)C1SCCCC1O 95.1, H-H in [H][H] 104.1; ΔH 215.7 - 199.2 = 16.5 kcal/mol